# Computed torsional profiles (gas phase, the rest relaxed at each angle, atoms numbered as in the SMILES, hydrogens last, from a machine-learned potential, ±0.4 kJ/mol)

## N=CC=O

N1-C2-C3-O4 angle (degrees): relative energy (kJ/mol)
- 0: 24.4
- 60: 28.6
- 120: 18.4
- 180: 0.0
- 240: 18.4
- 300: 28.6

## CC(C)(C)CBr

C1-C2-C5-Br6 angle (degrees): relative energy (kJ/mol)
- 0: 25.0
- 60: 0.0
- 120: 25.0
- 180: 0.0
- 240: 25.0
- 300: 0.0